# Reaction thermochemistry (computed, gas phase, 298.15 K, ±0.03 eV)

reaction	ΔH (eV)	Gibbs energy of reaction (eV)
N#Cc1cc(N)[nH]n1 + water (O) = NC(=O)c1cc(N)[nH]n1	-0.963	-0.494
N#Cc1cc(N)[nH]n1 + chlorine (ClCl) = N#Cc1n[nH]c(N)c1Cl + hydrogen chloride (Cl)	-1.102	-1.083
N#Cc1cc(N)[nH]n1 + methane (C) = hydrogen cyanide (C#N) + Cc1cc(N)[nH]n1	0.279	0.239
N#Cc1cc(N)[nH]n1 + nitric acid (O[N+](=O)[O-]) = N#Cc1n[nH]c(N)c1[N+](=O)[O-] + water (O)	-1.224	-1.140
O=[N+]([O-])C1CCN(C(F)(F)F)C1 + 3 hydrogen ([H][H]) = NC1CCN(C(F)(F)F)C1 + 2 water (O)	-4.551	-4.422
O=[N+]([O-])C1CCN(C(F)(F)F)C1 + chlorine (ClCl) = O=[N+]([O-])C1CC(Cl)N(C(F)(F)F)C1 + hydrogen chloride (Cl)	-1.329	-1.303
O=[N+]([O-])C1CCN(C(F)(F)F)C1 + chlorine (ClCl) = O=[N+]([O-])C1(Cl)CCN(C(F)(F)F)C1 + hydrogen chloride (Cl)	-1.082	-1.050
COc1c(C)ncc2c1C(N)C2 + chlorine (ClCl) = COc1c(C)ncc2c1C(N)(Cl)C2 + hydrogen chloride (Cl)	-1.428	-1.391
COc1c(C)ncc2c1C(N)C2 + chlorine (ClCl) = COc1c(C)nc(Cl)c2c1C(N)C2 + hydrogen chloride (Cl)	-1.362	-1.344
COc1c(C)ncc2c1C(N)C2 + nitric acid (O[N+](=O)[O-]) = COc1c(C)nc([N+](=O)[O-])c2c1C(N)C2 + water (O)	-1.371	-1.312
COc1c(C)ncc2c1C(N)C2 + chlorine (ClCl) = COc1c(CCl)ncc2c1C(N)C2 + hydrogen chloride (Cl)	-1.164	-1.135